**Conformers (calculated, gas phase, atoms numbered as in the SMILES, hydrogens last, ±0.4 kJ/mol)**

COC(=O)[C@@H]1C[C@@H]2CCS[C@@H]21:

conformer,shape,relative energy (kJ/mol)
1,C1-O2-C3-O4 4°; O2-C3-C5-C6 -176°,0.0
2,C1-O2-C3-O4 -3°; O2-C3-C5-C6 13°,7.5
3,C1-O2-C3-O4 3°; O2-C3-C5-C6 161°,16.7
4,C1-O2-C3-O4 -1°; O2-C3-C5-C6 -33°,20.7
5,C1-O2-C3-O4 174°; O2-C3-C5-C6 -178°,30.3

COC(=O)[C@@H]1C[C@@H]2CCS[C@H]21:

conformer,shape,relative energy (kJ/mol)
1,C1-O2-C3-O4 1°; O2-C3-C5-C6 -136°,0.0
2,C1-O2-C3-O4 -1°; O2-C3-C5-C6 57°,3.8
3,C1-O2-C3-O4 179°; O2-C3-C5-C6 -176°,28.2

COC(=O)[C@@H]1C[C@H]2CCS[C@H]21:

conformer,shape,relative energy (kJ/mol)
1,C1-O2-C3-O4 1°; O2-C3-C5-C6 -167°,0.0
2,C1-O2-C3-O4 0°; O2-C3-C5-C6 -130°,0.4
3,C1-O2-C3-O4 0°; O2-C3-C5-C6 59°,3.7
4,C1-O2-C3-O4 0°; O2-C3-C5-C6 -130°,5.5